## Computed bonds broken and formed (gas phase, 298.15 K, bond dissociation enthalpies in kcal/mol, machine-learned potential, ±0.4 kcal/mol)

CS(=O)(=O)CC#N + [H][H] -> CS(C)(=O)=O + C#N: ΔH -8.9 kcal/mol
  broken: C-C in CS(=O)(=O)CC#N 117.9, H-H in [H][H] 104.1
  formed: C-H in CS(C)(=O)=O 104.6, C-H in C#N 126.3